**Bond strengths of CNc1cccnn1, computed (isolated molecules, 298.15 K, machine-learned potential, ±1.9 kJ/mol)**

| bond | radicals formed | bond dissociation enthalpy (kJ/mol) |
| --- | --- | --- |
| C-N | methyl radical ([CH3]) + [NH]c1cccnn1 | 324.6 |
| C-H | [CH2]Nc1cccnn1 + hydrogen atom ([H]) | 382.7 |
| N-H | C[N]c1cccnn1 + hydrogen atom ([H]) | 390.7 |
| C-N | C[NH] + [c]1cccnn1 | 429.7 |
| C-H | CNc1cc[c]nn1 + hydrogen atom ([H]) | 457.0 |
| C-H | CNc1[c]ccnn1 + hydrogen atom ([H]) | 461.2 |
| C-H | CNc1c[c]cnn1 + hydrogen atom ([H]) | 465.1 |